Torsional profiles (computed, gas phase, the rest relaxed at each angle, atoms numbered as in the SMILES, hydrogens last, ±0.4 kJ/mol)

**CBc1ccc(C)cc1**

C1-B2-C3-C4 angle (degrees): torsional energy (kJ/mol)
0: 1
15: 0
30: 4
45: 10
60: 18
75: 27
90: 33
105: 26
120: 17
135: 9
150: 4
165: 0
180: 1
195: 0
210: 4
225: 9
240: 17
255: 26
270: 33
285: 27
300: 18
315: 10
330: 4
345: 0

**C=CC1=NOCC1**

C1-C2-C3-N4 angle (degrees): torsional energy (kJ/mol)
0: 14
15: 14
30: 14
45: 16
60: 20
75: 24
90: 28
105: 28
120: 24
135: 15
150: 7
165: 2
180: 0
195: 2
210: 7
225: 15
240: 24
255: 28
270: 28
285: 24
300: 20
315: 16
330: 14
345: 14

**N#Cc1ccc([C@@H]2C=CCCC2)cc1**

C5-C6-C7-C8 angle (degrees): torsional energy (kJ/mol)
0: 8
15: 3
30: 1
45: 0
60: 1
75: 4
90: 6
105: 7
120: 8
135: 10
150: 14
165: 13
180: 8
195: 3
210: 0
225: 0
240: 1
255: 3
270: 6
285: 7
300: 8
315: 11
330: 14
345: 13

**COc1ccon1**

C1-O2-C3-C4 angle (degrees): torsional energy (kJ/mol)
0: 17
15: 17
30: 19
45: 21
60: 23
75: 24
90: 24
105: 23
120: 19
135: 14
150: 7
165: 2
180: 0
195: 2
210: 7
225: 14
240: 19
255: 23
270: 24
285: 24
300: 23
315: 21
330: 19
345: 17